## Enthalpies of isomers, computed (gas phase, 298.15 K)

### C17H31N3O2 (±4 kJ/mol)

isomer: relative enthalpy (kJ/mol)
OC[C@H]1CCO[C@H](/N=N/[C@H]2CC[C@@H]3NCCCCC[C@@H]3C2)C1: 0.0
CC(=O)[C@H]1CC[C@H](C[C@@]2(N(C)C)CC[C@H](/C=N/O)CC2)NC1: 52.6

### C8H9BrO2 (±0.9 kJ/mol)

Br[C@H](C[C@H]1CO1)c1ccco1: 0.0
Br[C@H](C[C@@H]1CO1)c1ccco1: 0.5

### C3H6FNOS (±0.7 kJ/mol)

C[S@](=O)[C@@H]1C[N@@]1F: 0.0
C[S@](=O)[C@H]1C[N@]1F: 5.5
C[S@](=O)[C@H]1C[N@@]1F: 11.1
C[S@](=O)[C@@H]1C[N@]1F: 12.8

### C8H16O2 (±0.8 kJ/mol)

CO[C@H]1CCCC[C@@H]1CO: 0.0
CO[C@H]1CCCC[C@H]1CO: 3.0